Enthalpies of isomers, computed (isolated molecules, 298.15 K)

**C6H7NO2S (±0.8 kJ/mol)**

isomer	ΔH relative to the lowest isomer listed (kJ/mol)
CC#CCC(=O)O/N=C\S	0
CC#CCC(=O)O/N=C/S	12

**C5H9BrSSi (±0.8 kJ/mol)**

isomer	ΔH relative to the lowest isomer listed (kJ/mol)
C=C[C@@H]([SiH3])S/C=C/Br	5
C=C[C@@H]([SiH3])S/C=C\Br	0

**C10H18NO2P (±3 kJ/mol)**

isomer	ΔH relative to the lowest isomer listed (kJ/mol)
CP(C)[C@@H]1C(=O)NC(=O)[C@H]1C(C)(C)C	0
C[P@@](CCCO)[C@H](CO)c1ccc[nH]1	183

**C10H12ClNO (±2 kJ/mol)**

isomer	ΔH relative to the lowest isomer listed (kJ/mol)
CC(=O)NCc1cccc(CCl)c1	9
CC(=O)Nc1cccc(CCCl)c1	0
CC(=O)NCCc1cccc(Cl)c1	3
CCc1cccc(NC(=O)CCl)c1	7
CCCC(=O)Nc1cccc(Cl)c1	8

**C11H13N7S2 (±4 kJ/mol)**

isomer	ΔH relative to the lowest isomer listed (kJ/mol)
Cc1ncn(C[C@@H](CCc2ncns2)c2csnn2)n1	0
CSCN(C)c1cncc(C#N)c1NCc1nnsn1	82

**C9H9NO2 (±0.9 kJ/mol)**

isomer	ΔH relative to the lowest isomer listed (kJ/mol)
C=C[C@@H]1C(=O)NC(=O)[C@@H]1C#CC	6
C=C[C@@H]1C(=O)NC(=O)[C@H]1C#CC	0

**C13H18N6O2 (±1.3 kJ/mol)**

isomer	ΔH relative to the lowest isomer listed (kJ/mol)
O=C(N[C@H]1C[C@@](/C=N\O)(/C=N/C2CCC2)C1)n1cncn1	9
O=C(N[C@H]1C[C@@](/C=N/O)(/C=N/C2CCC2)C1)n1cncn1	0
O=C(N[C@H]1C[C@@](/C=N\C2CCC2)(/C=N/O)C1)n1cncn1	25
O=C(N[C@H]1C[C@@](/C=N\O)(/C=N\C2CCC2)C1)n1cncn1	25

**C6H10OS2 (±0.8 kJ/mol)**

isomer	ΔH relative to the lowest isomer listed (kJ/mol)
CS/C=C\[C@@H](C=O)SC	0
CS/C=C/[C@@H](C=O)SC	7